Distorted molecules: calculated positions (bohr), relaxed positions (bohr), forces (hartree/bohr, ±0.00018) and work on the way back, half of force times distance (hartree); atoms in the order of the SMILES, hydrogens last

O=CC[C@@H](N=O)c1ccncc1

| atom | x (bohr) | y (bohr) | z (bohr) | x0 (bohr) | y0 (bohr) | z0 (bohr) | Fx (hartree/bohr) | Fy (hartree/bohr) | Fz (hartree/bohr) | work (hartree) |
| --- | --- | --- | --- | --- | --- | --- | --- | --- | --- | --- |
| O1 | 3.950 | 5.694 | 1.139 | 3.831 | 5.736 | 1.246 | -0.0834 | 0.1940 | -0.0222 | 0.0078 |
| C2 | 4.270 | 3.676 | 1.554 | 4.699 | 3.629 | 1.194 | 0.1965 | -0.1702 | -0.0173 | 0.0493 |
| C3 | 3.200 | 1.225 | 0.977 | 3.120 | 1.284 | 0.837 | -0.0339 | 0.0611 | -0.1924 | 0.0166 |
| C4 | 0.449 | 1.945 | -0.038 | 0.510 | 1.855 | -0.183 | 0.0780 | -0.0582 | -0.0943 | 0.0118 |
| N5 | 0.702 | 3.056 | -2.713 | 0.555 | 2.793 | -2.887 | 0.0492 | 0.0133 | -0.0547 | -0.0006 |
| O6 | 2.789 | 3.049 | -3.944 | 2.632 | 2.851 | -3.808 | -0.0675 | -0.0115 | 0.0636 | 0.0108 |
| C7 | -1.228 | -0.339 | -0.618 | -1.240 | -0.385 | -0.137 | -0.0659 | 0.3104 | 0.2211 | 0.0464 |
| C8 | -3.196 | -0.352 | 1.209 | -3.387 | -0.419 | 1.371 | -0.0799 | -0.0169 | 0.0342 | 0.0110 |
| C9 | -4.970 | -2.314 | 1.493 | -4.921 | -2.553 | 1.356 | -0.0095 | -0.0595 | -0.0559 | 0.0107 |
| N10 | -4.898 | -4.689 | -0.242 | -4.465 | -4.597 | -0.049 | 0.0792 | 0.1370 | 0.0219 | 0.0256 |
| C11 | -2.658 | -4.133 | -1.578 | -2.406 | -4.540 | -1.506 | -0.0662 | -0.1205 | 0.0219 | 0.0170 |
| C12 | -0.787 | -2.303 | -1.494 | -0.753 | -2.505 | -1.617 | 0.1152 | -0.2740 | -0.2141 | 0.0428 |
| H13 | 6.815 | 3.261 | 1.519 | 6.738 | 3.312 | 1.469 | -0.0447 | -0.0026 | 0.0245 | 0.0010 |
| H14 | 2.886 | 0.612 | 2.541 | 2.952 | 0.368 | 2.682 | -0.0291 | -0.1007 | 0.1875 | 0.0245 |
| H15 | 4.396 | -0.098 | -0.403 | 4.136 | -0.031 | -0.382 | -0.0266 | 0.0387 | 0.0349 | 0.0051 |
| H16 | -0.396 | 3.487 | 0.772 | -0.342 | 3.425 | 0.844 | -0.0252 | 0.0277 | 0.0337 | -0.0003 |
| H17 | -3.566 | 1.151 | 2.571 | -3.870 | 1.185 | 2.542 | 0.0086 | 0.0037 | -0.0100 | -0.0011 |
| H18 | -6.747 | -2.703 | 2.500 | -6.600 | -2.620 | 2.521 | 0.0177 | 0.0278 | 0.0139 | 0.0026 |
| H19 | -2.458 | -6.022 | -2.302 | -2.066 | -6.204 | -2.644 | 0.0283 | 0.0035 | -0.0309 | 0.0105 |
| H20 | 0.988 | -2.539 | -2.898 | 0.877 | -2.584 | -2.850 | -0.0409 | -0.0030 | 0.0344 | 0.0032 |

Sum of the work: 0.2947 hartree. Energy above the relaxed shape: 0.3034 hartree

C=CC=C=CC[Si](C)(C)C

| atom | x (bohr) | y (bohr) | z (bohr) | x0 (bohr) | y0 (bohr) | z0 (bohr) | Fx (hartree/bohr) | Fy (hartree/bohr) | Fz (hartree/bohr) | work (hartree) |
| --- | --- | --- | --- | --- | --- | --- | --- | --- | --- | --- |
| C1 | 3.908 | -1.306 | 7.855 | 4.015 | -1.467 | 7.958 | 0.0164 | -0.0511 | 0.0829 | 0.0093 |
| C2 | 3.210 | -1.163 | 5.530 | 3.359 | -1.261 | 5.527 | -0.0126 | -0.0480 | -0.0240 | 0.0014 |
| C3 | 2.290 | -3.388 | 4.056 | 2.387 | -3.364 | 4.034 | 0.0323 | 0.0086 | 0.1010 | 0.0006 |
| C4 | 1.870 | -3.087 | 1.759 | 1.725 | -3.165 | 1.646 | -0.0475 | -0.0041 | -0.1187 | 0.0103 |
| C5 | 0.975 | -3.008 | -0.586 | 1.008 | -2.944 | -0.711 | 0.0093 | 0.0143 | -0.0287 | 0.0024 |
| C6 | -1.700 | -2.015 | -1.515 | -1.595 | -2.156 | -1.537 | 0.0100 | -0.0763 | 0.0166 | 0.0057 |
| Si7 | -1.672 | 1.154 | -2.779 | -1.692 | 1.234 | -2.632 | 0.0074 | 0.0511 | 0.0539 | 0.0059 |
| C8 | 0.534 | 1.714 | -5.356 | 0.565 | 1.644 | -5.315 | 0.0304 | -0.0111 | -0.0088 | 0.0007 |
| C9 | -4.906 | 1.996 | -3.677 | -4.975 | 1.983 | -3.695 | -0.0398 | -0.0119 | -0.0177 | 0.0016 |
| C10 | -0.610 | 3.316 | 0.115 | -0.767 | 3.333 | 0.046 | -0.0585 | 0.0069 | -0.0457 | 0.0062 |
| H11 | 3.743 | -3.162 | 8.929 | 3.850 | -3.249 | 8.950 | -0.0018 | 0.0211 | -0.0183 | -0.0012 |
| H12 | 4.857 | 0.013 | 9.067 | 4.722 | 0.134 | 9.007 | -0.0024 | 0.0169 | -0.0076 | 0.0014 |
| H13 | 3.497 | 0.462 | 4.554 | 3.533 | 0.540 | 4.568 | 0.0034 | 0.0472 | -0.0315 | 0.0017 |
| H14 | 2.306 | -5.221 | 5.026 | 2.209 | -5.179 | 4.972 | -0.0065 | 0.0072 | -0.0044 | 0.0006 |
| H15 | 2.292 | -3.357 | -2.285 | 2.402 | -3.277 | -2.181 | -0.0164 | 0.0057 | 0.0321 | 0.0010 |
| H16 | -3.161 | -2.475 | -0.011 | -2.926 | -2.387 | 0.022 | 0.0163 | 0.0152 | -0.0159 | 0.0023 |
| H17 | -2.212 | -3.365 | -3.100 | -2.236 | -3.371 | -3.079 | 0.0035 | 0.0126 | 0.0135 | 0.0001 |
| H18 | 2.557 | 1.319 | -4.761 | 2.498 | 1.225 | -4.735 | -0.0241 | 0.0018 | -0.0080 | 0.0005 |
| H19 | 0.512 | 3.616 | -6.125 | 0.531 | 3.582 | -6.019 | -0.0032 | 0.0039 | 0.0037 | 0.0001 |
| H20 | 0.015 | 0.469 | -6.911 | 0.090 | 0.397 | -6.889 | 0.0056 | -0.0029 | -0.0038 | 0.0003 |
| H21 | -5.094 | 3.914 | -4.383 | -5.103 | 3.928 | -4.367 | 0.0044 | 0.0046 | -0.0017 | 0.0000 |
| H22 | -6.448 | 1.825 | -2.228 | -6.327 | 1.761 | -2.156 | 0.0195 | -0.0028 | -0.0082 | 0.0010 |
| H23 | -5.538 | 0.758 | -5.315 | -5.561 | 0.746 | -5.237 | 0.0067 | 0.0120 | 0.0175 | 0.0005 |
| H24 | -0.876 | 5.319 | -0.467 | -0.867 | 5.318 | -0.504 | 0.0112 | -0.0106 | 0.0019 | 0.0000 |
| H25 | 1.212 | 2.898 | 0.713 | 1.164 | 2.939 | 0.653 | 0.0321 | -0.0041 | 0.0135 | -0.0013 |
| H26 | -2.038 | 3.094 | 1.579 | -2.005 | 3.064 | 1.673 | 0.0044 | -0.0064 | 0.0065 | 0.0005 |

Sum of the work: 0.0516 hartree. Energy above the relaxed shape: 0.0521 hartree

CC(=O)CC(=O)/C=C/[C@@H](O)C(C)=O

| atom | x (bohr) | y (bohr) | z (bohr) | x0 (bohr) | y0 (bohr) | z0 (bohr) | Fx (hartree/bohr) | Fy (hartree/bohr) | Fz (hartree/bohr) | work (hartree) |
| --- | --- | --- | --- | --- | --- | --- | --- | --- | --- | --- |
| C1 | -1.453 | 0.791 | -6.233 | -1.455 | 0.846 | -6.237 | -0.0203 | 0.0358 | 0.0110 | 0.0010 |
| C2 | -0.352 | -0.750 | -4.212 | -0.396 | -0.798 | -4.182 | -0.0407 | -0.0495 | 0.0370 | 0.0026 |
| O3 | -1.689 | -2.235 | -2.928 | -1.698 | -2.199 | -2.921 | 0.0287 | 0.0325 | -0.0256 | 0.0004 |
| C4 | 2.410 | -0.558 | -3.746 | 2.432 | -0.575 | -3.720 | 0.0168 | -0.0143 | 0.0185 | 0.0005 |
| C5 | 2.968 | 1.841 | -2.253 | 2.974 | 1.829 | -2.216 | 0.0096 | 0.0204 | 0.0048 | 0.0000 |
| O6 | 3.718 | 3.748 | -3.347 | 3.673 | 3.728 | -3.302 | -0.0080 | -0.0182 | 0.0099 | 0.0006 |
| C7 | 2.513 | 1.860 | 0.533 | 2.509 | 1.844 | 0.529 | -0.0041 | -0.0097 | -0.0091 | 0.0001 |
| C8 | 1.488 | -0.109 | 1.759 | 1.521 | -0.118 | 1.775 | 0.0057 | -0.0022 | -0.0006 | 0.0001 |
| C9 | 0.821 | -0.084 | 4.511 | 0.839 | -0.042 | 4.524 | -0.0017 | 0.0203 | 0.0021 | 0.0004 |
| O10 | 1.701 | 2.109 | 5.717 | 1.683 | 2.146 | 5.718 | -0.0179 | 0.0076 | 0.0073 | 0.0003 |
| C11 | -2.092 | -0.231 | 4.860 | -2.037 | -0.288 | 4.810 | 0.0584 | -0.0887 | -0.0551 | 0.0055 |
| C12 | -3.308 | -2.521 | 3.684 | -3.324 | -2.514 | 3.629 | -0.0152 | 0.0062 | -0.0145 | 0.0005 |
| O13 | -3.152 | 1.271 | 6.024 | -3.145 | 1.337 | 5.982 | -0.0470 | 0.0739 | 0.0522 | 0.0012 |
| H14 | -3.518 | 0.854 | -6.196 | -3.503 | 0.851 | -6.152 | 0.0051 | -0.0076 | 0.0028 | 0.0001 |
| H15 | -0.842 | 0.137 | -8.001 | -0.839 | 0.109 | -8.062 | 0.0098 | -0.0110 | -0.0269 | 0.0010 |
| H16 | -0.830 | 2.771 | -6.104 | -0.704 | 2.756 | -6.076 | 0.0038 | -0.0061 | 0.0009 | 0.0003 |
| H17 | 3.123 | -2.270 | -2.718 | 3.076 | -2.251 | -2.724 | -0.0102 | 0.0164 | -0.0090 | 0.0004 |
| H18 | 3.410 | -0.394 | -5.501 | 3.425 | -0.377 | -5.511 | 0.0051 | 0.0027 | -0.0096 | 0.0001 |
| H19 | 2.949 | 3.558 | 1.558 | 2.923 | 3.594 | 1.498 | 0.0008 | 0.0057 | -0.0010 | 0.0001 |
| H20 | 1.138 | -1.877 | 0.791 | 1.085 | -1.865 | 0.799 | -0.0030 | 0.0012 | -0.0017 | 0.0001 |
| H21 | 1.638 | -1.730 | 5.437 | 1.655 | -1.722 | 5.437 | -0.0003 | -0.0058 | 0.0002 | 0.0000 |
| H22 | 0.164 | 2.904 | 6.440 | 0.189 | 2.903 | 6.457 | 0.0182 | -0.0080 | -0.0071 | 0.0002 |
| H23 | -2.308 | -4.278 | 4.044 | -2.293 | -4.248 | 4.044 | 0.0030 | 0.0013 | 0.0048 | 0.0000 |
| H24 | -3.305 | -2.311 | 1.581 | -3.344 | -2.292 | 1.578 | -0.0030 | 0.0002 | 0.0152 | 0.0000 |
| H25 | -5.251 | -2.618 | 4.412 | -5.247 | -2.646 | 4.328 | 0.0066 | -0.0030 | -0.0063 | 0.0003 |

Sum of the work: 0.0160 hartree. Energy above the relaxed shape: 0.0156 hartree